# Conformers (calculated, isolated molecules, atoms numbered as in the SMILES, hydrogens last, machine-learned potential, ±0.4 kJ/mol)

## COB(O)C1CCC1

| conformer | shape | ΔE (kJ/mol) |
| --- | --- | --- |
| 1 | C1-O2-B3-O4 0°; O2-B3-O4-H12 -179°; O2-B3-C5-C6 9° | 0.0 |
| 2 | C1-O2-B3-O4 0°; O2-B3-O4-H12 179°; O2-B3-C5-C6 -19° | 0.1 |
| 3 | C1-O2-B3-O4 0°; O2-B3-O4-H12 -180°; O2-B3-C5-C6 52° | 1.1 |
| 4 | C1-O2-B3-O4 -178°; O2-B3-O4-H12 0°; O2-B3-C5-C6 -73° | 1.2 |
| 5 | C1-O2-B3-O4 0°; O2-B3-O4-H12 179°; O2-B3-C5-C6 176° | 1.6 |

## NC(=O)[C@H]1CCC[C@H]2CCCN[C@H]2N1

| conformer | shape | ΔE (kJ/mol) |
| --- | --- | --- |
| 1 | H15-N1-C2-O3 -173°; N1-C2-C4-C5 -100°; C7 on C8 equatorial; N14 on C13 axial | 0.0 |
| 2 | H15-N1-C2-O3 -172°; N1-C2-C4-C5 55°; C7 on C8 axial; N14 on C13 equatorial; hydrogen bond N14-H···O3 2.09 Å | 2.9 |
| 3 | H15-N1-C2-O3 -8°; N1-C2-C4-C5 -90°; C7 on C8 axial; N14 on C13 equatorial | 3.3 |
| 4 | H15-N1-C2-O3 175°; N1-C2-C4-C5 -147°; C7 on C8 equatorial; N14 on C13 axial | 6.3 |
| 5 | H15-N1-C2-O3 167°; N1-C2-C4-C5 28°; C7 on C8 equatorial; N14 on C13 axial | 8.8 |